## Bond dissociation enthalpies (computed, isolated molecules, 298.15 K, ±0.6 kcal/mol)

### Cc1ccc(C2OC2C(C)C)cc1

| bond | radicals formed | bond dissociation enthalpy (kcal/mol) |
| --- | --- | --- |
| C-C | methyl radical, [CH3] + CC(C)C1OC1c1cc[c]cc1 | 103.4 |
| C-C | Cc1cc[c]cc1 + CC(C)C1[CH]O1 | 110.3 |
| C-C | Cc1ccc(C2[CH]O2)cc1 + isopropyl radical, C[CH]C | 95.0 |
| C-C | C[CH]C1OC1c1ccc(C)cc1 + methyl radical, [CH3] | 86.4 |
| C-H | [CH2]c1ccc(C2OC2C(C)C)cc1 + hydrogen atom, [H] | 89.2 |
| C-H | Cc1[c]cc(C2OC2C(C)C)cc1 + hydrogen atom, [H] | 112.7 |
| C-H | Cc1c[c]c(C2OC2C(C)C)cc1 + hydrogen atom, [H] | 112.7 |
| C-H | Cc1ccc([C]2OC2C(C)C)cc1 + hydrogen atom, [H] | 96.7 |
| C-H | Cc1ccc(C2O[C]2C(C)C)cc1 + hydrogen atom, [H] | 102.5 |
| C-H | C[C](C)C1OC1c1ccc(C)cc1 + hydrogen atom, [H] | 94.5 |
| C-H | [CH2]C(C)C1OC1c1ccc(C)cc1 + hydrogen atom, [H] | 102.5 |

### C=Cc1ccc(Cc2ccccc2)nc1

| bond | radicals formed | bond dissociation enthalpy (kcal/mol) |
| --- | --- | --- |
| C-C | vinyl radical, [CH]=C + [c]1ccc(Cc2ccccc2)nc1 | 116.9 |
| C-C | C=Cc1cc[c]nc1 + benzyl radical, [CH2]c1ccccc1 | 87.7 |
| C-C | [CH2]c1ccc(C=C)cn1 + phenyl radical, [c]1ccccc1 | 90.5 |
| C-H | [CH]=Cc1ccc(Cc2ccccc2)nc1 + hydrogen atom, [H] | 111.0 |
| C-H | C=[C]c1ccc(Cc2ccccc2)nc1 + hydrogen atom, [H] | 103.5 |
| C-H | C=Cc1[c]cc(Cc2ccccc2)nc1 + hydrogen atom, [H] | 111.5 |
| C-H | C=Cc1c[c]c(Cc2ccccc2)nc1 + hydrogen atom, [H] | 112.8 |
| C-H | C=Cc1ccc([CH]c2ccccc2)nc1 + hydrogen atom, [H] | 83.5 |
| C-H | C=Cc1ccc(Cc2[c]cccc2)nc1 + hydrogen atom, [H] | 112.4 |
| C-H | C=Cc1ccc(Cc2c[c]ccc2)nc1 + hydrogen atom, [H] | 112.4 |
| C-H | C=Cc1ccc(Cc2cc[c]cc2)nc1 + hydrogen atom, [H] | 112.8 |
| C-H | C=Cc1[c]nc(Cc2ccccc2)cc1 + hydrogen atom, [H] | 106.6 |

### C=CCN(C)C(=O)Cc1ccc([N+](=O)[O-])cc1

| bond | radicals formed | bond dissociation enthalpy (kcal/mol) |
| --- | --- | --- |
| C-C | vinyl radical, [CH]=C + [CH2]N(C)C(=O)Cc1ccc([N+](=O)[O-])cc1 | 93.7 |
| C-N | allyl radical, [CH2]C=C + C[N]C(=O)Cc1ccc([N+](=O)[O-])cc1 | 76.2 |
| C-N | C=CC[N]C(=O)Cc1ccc([N+](=O)[O-])cc1 + methyl radical, [CH3] | 90.1 |
| C-N | C=CC[N]C + O=[C]Cc1ccc([N+](=O)[O-])cc1 | 93.1 |
| C-C | C=CCN(C)[C]=O + [CH2]c1ccc([N+](=O)[O-])cc1 | 73.4 |
| C-C | [CH2]C(=O)N(C)CC=C + O=[N+]([O-])c1cc[c]cc1 | 100.9 |
| C-H | [CH]=CCN(C)C(=O)Cc1ccc([N+](=O)[O-])cc1 + hydrogen atom, [H] | 111.8 |
| C-H | C=[C]CN(C)C(=O)Cc1ccc([N+](=O)[O-])cc1 + hydrogen atom, [H] | 109.1 |
| C-H | C=C[CH]N(C)C(=O)Cc1ccc([N+](=O)[O-])cc1 + hydrogen atom, [H] | 83.2 |
| C-H | [CH2]N(CC=C)C(=O)Cc1ccc([N+](=O)[O-])cc1 + hydrogen atom, [H] | 94.0 |
| C-H | C=CCN(C)C(=O)[CH]c1ccc([N+](=O)[O-])cc1 + hydrogen atom, [H] | 86.1 |
| C-H | C=CCN(C)C(=O)Cc1[c]cc([N+](=O)[O-])cc1 + hydrogen atom, [H] | 113.2 |
| C-H | C=CCN(C)C(=O)Cc1c[c]c([N+](=O)[O-])cc1 + hydrogen atom, [H] | 115.4 |
| C-N | C=CCN(C)C(=O)Cc1cc[c]cc1 + O=[N+][O-] | 74.0 |